Vibrations, calculated (isolated molecules, harmonic)

**CC(=O)NC(O)(O)Cc1ccc(N)cc1, C10H14N2O3**

Frequencies (harmonic, cm-1): 34, 45, 54, 65, 97, 122, 143, 196, 263, 280, 298, 335, 364, 369, 404, 419, 447, 472, 502, 518, 530, 542, 586, 627, 641, 653, 663, 678, 738, 806, 833, 840, 865, 874, 905, 954, 979, 989, 1028, 1036, 1060, 1066, 1091, 1112, 1145, 1146, 1201, 1238, 1251, 1283, 1295, 1306, 1341, 1358, 1369, 1406, 1463, 1471, 1482, 1483, 1506, 1560, 1576, 1631, 1658, 1676, 1707, 3060, 3074, 3130, 3143, 3156, 3161, 3172, 3181, 3204, 3566, 3609, 3668, 3729, 3758
Zero-point energy: 6.490 eV
Entropy at 298.15 K (vibrations below 60 cm^-1 counted as 60): 511.0 J/(mol K)
Rotational constants (GHz): 1.087, 0.341, 0.304

**COc1ccc(CN(C)/C=C/C(N)=O)cc1, C12H16N2O2**

Frequencies (harmonic, cm-1): 10, 27, 42, 66, 98, 118, 138, 154, 194, 201, 254, 278, 289, 295, 313, 347, 379, 403, 422, 448, 491, 520, 529, 556, 595, 640, 651, 721, 741, 769, 795, 828, 835, 853, 888, 952, 968, 976, 986, 1010, 1030, 1081, 1086, 1108, 1130, 1146, 1183, 1198, 1212, 1222, 1226, 1238, 1291, 1296, 1332, 1338, 1340, 1384, 1400, 1447, 1455, 1470, 1480, 1490, 1494, 1507, 1518, 1524, 1556, 1624, 1631, 1663, 1670, 1744, 3008, 3023, 3042, 3089, 3092, 3097, 3135, 3160, 3170, 3173, 3175, 3199, 3206, 3221, 3600, 3734
Zero-point energy: 7.279 eV
Entropy at 298.15 K (vibrations below 60 cm^-1 counted as 60): 537.9 J/(mol K)
Rotational constants (GHz): 0.922, 0.227, 0.198